# Bonds broken and formed, calculated (isolated molecules, 298.15 K, bond dissociation enthalpies in kJ/mol, ±2 kJ/mol)

C=CCSCC(F)(F)F + CCl -> CC(F)(F)F + C=CCSCCl: ΔH -16.4 kJ/mol
  broken: C-C in C=CCSCC(F)(F)F 387.4, C-Cl in CCl 349.7
  formed: C-C in CC(F)(F)F 430.4, C-Cl in C=CCSCCl 323.1

CC(=O)Nc1cncnc1 + [H][H] -> O=CNc1cncnc1 + C: ΔH -26.4 kJ/mol
  broken: C-C in CC(=O)Nc1cncnc1 372.5, H-H in [H][H] 435.4
  formed: C-H in O=CNc1cncnc1 396.3, C-H in C 438.0

CC(=O)CC(=O)OCCl + F -> CC(=O)CC(=O)F + OCCl: ΔH 29.9 kJ/mol
  broken: C-O in CC(=O)CC(=O)OCCl 402.9, F-H in F 570.3
  formed: C-F in CC(=O)CC(=O)F 503.3, O-H in OCCl 440.0